## Conformers, computed (isolated molecules, atoms numbered as in the SMILES, hydrogens last, ±0.1 kcal/mol)

### N#CC[C@H](O)/C=C/C(=O)Br

conformer	shape	relative energy (kcal/mol)
1	C2-C3-C4-O5 -60°; C3-C4-O5-H14 64°; C3-C4-C6-C7 121°; C6-C7-C8-O9 -1°	0.00
2	C2-C3-C4-O5 60°; C3-C4-O5-H14 -59°; C3-C4-C6-C7 129°; C6-C7-C8-O9 -180°	0.35
3	C2-C3-C4-O5 61°; C3-C4-O5-H14 -60°; C3-C4-C6-C7 130°; C6-C7-C8-O9 0°	0.71
4	C2-C3-C4-O5 61°; C3-C4-O5-H14 -63°; C3-C4-C6-C7 -116°; C6-C7-C8-O9 -178°	1.28
5	C2-C3-C4-O5 -67°; C3-C4-O5-H14 158°; C3-C4-C6-C7 114°; C6-C7-C8-O9 -1°	1.47

16
N#CC[C@H](O)/C=C/C(=O)Br conformer 1, 0.00 kcal/mol
N 3.3358 -1.3664 -1.8820
C 2.2962 -1.4074 -1.3775
C 0.9852 -1.3400 -0.7363
C 0.5032 0.1213 -0.7045
O 1.3967 0.9342 0.0141
C -0.8422 0.1867 -0.0643
C -1.1125 0.9031 1.0285
C -2.4830 0.8742 1.5749
O -3.4199 0.2875 1.1439
Br -2.6533 1.9568 3.1934
H 1.0655 -1.7145 0.2834
H 0.2818 -1.9659 -1.2844
H 0.4076 0.4702 -1.7394
H 2.2387 0.9522 -0.4494
H -1.6315 -0.3945 -0.5270
H -0.3683 1.5025 1.5266

16
N#CC[C@H](O)/C=C/C(=O)Br conformer 2, 0.35 kcal/mol
N 2.3580 -0.0112 -1.8953
C 1.4364 -0.6767 -1.6843
C 0.2079 -1.4204 -1.4092
C -0.8127 -0.5078 -0.7064
O -1.1354 0.6013 -1.5045
C -0.3447 -0.1486 0.6730
C -0.2982 1.1012 1.1322
C 0.1558 1.4942 2.4753
O 0.1886 2.6076 2.8813
Br 0.7382 0.0308 3.6517
H 0.4376 -2.2901 -0.7951
H -0.2120 -1.7626 -2.3532
H -1.7376 -1.0803 -0.6114
H -0.3273 1.0914 -1.6926
H -0.0371 -0.9679 1.3116
H -0.6174 1.9391 0.5269

16
N#CC[C@H](O)/C=C/C(=O)Br conformer 3, 0.71 kcal/mol
N 1.0070 0.6433 -2.7738
C 0.1953 1.0602 -2.0637
C -0.7588 1.5722 -1.0808
C -0.3635 1.1031 0.3305
O 0.9112 1.5759 0.6825
C -0.5094 -0.3835 0.4616
C 0.4449 -1.1843 0.9390
C 0.1949 -2.6369 1.0144
O -0.7900 -3.2170 0.6987
Br 1.7327 -3.6067 1.7308
H -0.7423 2.6600 -1.1104
H -1.7618 1.2323 -1.3362
H -1.0558 1.5774 1.0289
H 1.5508 1.2376 0.0459
H -1.4515 -0.8197 0.1471
H 1.3964 -0.8139 1.2855

16
N#CC[C@H](O)/C=C/C(=O)Br conformer 4, 1.28 kcal/mol
N 0.4495 -3.1504 -0.7688
C -0.1108 -2.1986 -1.1108
C -0.7223 -0.9343 -1.5171
C 0.1496 0.2459 -1.0594
O 1.4321 0.1836 -1.6458
C 0.2385 0.3108 0.4358
C -0.2539 1.3276 1.1437
C -0.2156 1.4498 2.6113
O -0.6908 2.3491 3.2231
Br 0.6891 0.0024 3.5685
H -1.7224 -0.8618 -1.0915
H -0.8000 -0.9163 -2.6030
H -0.3019 1.1603 -1.4404
H 1.8733 -0.6193 -1.3490
H 0.7270 -0.5175 0.9377
H -0.7413 2.1688 0.6657

### COOCCCCl

conformer	shape	relative energy (kcal/mol)
1	C1-O2-O3-C4 -164°; O2-O3-C4-C5 -66°; O3-C4-C5-C6 -55°; C4-C5-C6-Cl7 -65°	0.00
2	C1-O2-O3-C4 -124°; O2-O3-C4-C5 -67°; O3-C4-C5-C6 -58°; C4-C5-C6-Cl7 -67°	0.03
3	C1-O2-O3-C4 107°; O2-O3-C4-C5 -174°; O3-C4-C5-C6 61°; C4-C5-C6-Cl7 63°	0.37
4	C1-O2-O3-C4 -127°; O2-O3-C4-C5 -66°; O3-C4-C5-C6 -57°; C4-C5-C6-Cl7 -179°	1.02
5	C1-O2-O3-C4 123°; O2-O3-C4-C5 177°; O3-C4-C5-C6 -64°; C4-C5-C6-Cl7 -66°	1.06

16
COOCCCCl conformer 1, 0.00 kcal/mol
C 2.4592 0.2602 1.1765
O 1.1168 0.5854 0.8917
O 0.9346 0.1287 -0.4869
C -0.2514 0.7614 -0.9293
C -1.4845 0.2839 -0.1861
C -1.6675 -1.2163 -0.2404
Cl -1.9643 -1.7810 -1.9152
H 2.6127 0.5824 2.2036
H 3.1373 0.7913 0.5097
H 2.6237 -0.8143 1.0960
H -0.1426 1.8437 -0.8440
H -0.3025 0.4858 -1.9823
H -1.4055 0.5738 0.8624
H -2.3612 0.7809 -0.6039
H -2.5264 -1.5328 0.3424
H -0.7784 -1.7333 0.1059

16
COOCCCCl conformer 2, 0.03 kcal/mol
C -1.4211 -2.3322 0.5501
O -0.7927 -1.0877 0.7771
O -0.7664 -0.4428 -0.5294
C 0.5951 -0.1369 -0.7827
C 1.1367 0.9187 0.1613
C 0.3611 2.2160 0.1045
Cl 0.5603 3.0248 -1.4827
H -2.4293 -2.1921 0.1628
H -1.4618 -2.8081 1.5275
H -0.8396 -2.9449 -0.1392
H 1.1930 -1.0487 -0.7299
H 0.5852 0.2273 -1.8103
H 1.0865 0.5378 1.1823
H 2.1857 1.1019 -0.0747
H 0.7103 2.9226 0.8502
H -0.7029 2.0445 0.2330

16
COOCCCCl conformer 3, 0.37 kcal/mol
C -1.0500 2.3436 -0.0236
O 0.3320 2.1427 -0.2466
O 0.6386 0.8749 0.3837
C 0.8423 -0.0500 -0.6736
C 1.0043 -1.4077 -0.0247
C -0.2097 -1.8463 0.7690
Cl -1.6467 -2.0382 -0.2831
H -1.2776 3.2926 -0.5042
H -1.2634 2.4050 1.0426
H -1.6408 1.5462 -0.4764
H -0.0199 -0.0400 -1.3424
H 1.7355 0.2239 -1.2368
H 1.2227 -2.1405 -0.8015
H 1.8577 -1.3823 0.6565
H -0.4779 -1.1131 1.5220
H -0.0470 -2.8108 1.2389

16
COOCCCCl conformer 4, 1.02 kcal/mol
C 2.1357 -1.0049 1.4720
O 1.0683 -0.9236 0.5504
O 0.9100 0.5010 0.2918
C -0.4561 0.7863 0.5438
C -1.3967 0.1057 -0.4338
C -1.0683 0.4757 -1.8634
Cl -2.2098 -0.3038 -2.9962
H 2.2748 -2.0702 1.6429
H 1.8848 -0.5052 2.4077
H 3.0436 -0.5751 1.0513
H -0.7054 0.5157 1.5718
H -0.5039 1.8724 0.4435
H -1.3361 -0.9740 -0.3107
H -2.4187 0.4079 -0.2003
H -0.0729 0.1454 -2.1402
H -1.1495 1.5469 -2.0305

### COc1ccsn1

conformer	shape	relative energy (kcal/mol)
1	C1-O2-C3-C4 180°	0.00
2	C1-O2-C3-C4 0°	4.33

12
COc1ccsn1 conformer 1, 0.00 kcal/mol
C -2.1108 0.0924 0.6254
O -1.1654 0.3888 -0.4008
C 0.0981 0.0413 -0.1246
C 1.1328 0.2801 -1.0754
C 2.3189 -0.1565 -0.5682
S 2.0682 -0.8048 0.9879
N 0.4409 -0.5238 1.0077
H -1.8532 0.6159 1.5437
H -2.1346 -0.9771 0.8234
H -3.0680 0.4326 0.2469
H 0.9798 0.7358 -2.0391
H 3.2932 -0.1247 -1.0268

12
COc1ccsn1 conformer 2, 4.33 kcal/mol
C 1.7452 -0.9562 -0.1403
O 1.0166 -0.5435 1.0043
C -0.1453 0.0885 0.7649
C -0.6984 0.3777 -0.5184
C -1.8903 1.0294 -0.3615
S -2.2085 1.2200 1.2935
N -0.8394 0.4775 1.8097
H 2.0285 -0.1008 -0.7548
H 1.1689 -1.6632 -0.7381
H 2.6379 -1.4432 0.2351
H -0.2563 0.1272 -1.4673
H -2.5588 1.3865 -1.1271

### CC(=O)CCBCF

conformer	shape	relative energy (kcal/mol)
1	C1-C2-C4-C5 -173°; C2-C4-C5-B6 -173°; C4-C5-B6-C7 61°; C5-B6-C7-F8 1°	0.00
2	C1-C2-C4-C5 -87°; C2-C4-C5-B6 179°; C4-C5-B6-C7 -77°; C5-B6-C7-F8 -2°	0.64

18
CC(=O)CCBCF conformer 1, 0.00 kcal/mol
C -1.7260 -1.0226 -2.2355
C -1.2217 0.1410 -1.4196
O -1.4280 1.2882 -1.7433
C -0.4350 -0.2153 -0.1734
C -0.1128 1.0016 0.6968
B 0.8305 0.6422 1.8830
C 2.2668 0.0703 1.6670
F 2.6481 -0.0730 0.3284
H -2.4824 -1.5629 -1.6650
H -2.1581 -0.6657 -3.1648
H -0.9165 -1.7225 -2.4413
H -1.0055 -0.9691 0.3768
H 0.4796 -0.7135 -0.5045
H 0.4071 1.7232 0.0565
H -1.0391 1.4782 1.0127
H 0.5187 0.7844 3.0279
H 3.0024 0.7228 2.1494
H 2.3718 -0.9074 2.1489

18
CC(=O)CCBCF conformer 2, 0.64 kcal/mol
C -0.7078 -1.3840 2.1335
C -0.5683 0.1008 1.9189
O -0.4564 0.8794 2.8388
C -0.5457 0.5750 0.4813
C 0.9172 0.5293 -0.0389
B 0.8531 1.0037 -1.5200
C 0.3554 0.0516 -2.6516
F 0.0417 -1.2387 -2.2107
H -0.4813 -1.6362 3.1643
H -0.0613 -1.9368 1.4529
H -1.7349 -1.6735 1.9060
H -1.1765 -0.0670 -0.1355
H -0.9292 1.5944 0.4568
H 1.2730 -0.5009 0.0274
H 1.5319 1.1608 0.6003
H 1.1054 2.1234 -1.8472
H -0.5336 0.4586 -3.1435
H 1.1173 -0.0398 -3.4329

### C[C@]1(/N=C/c2cccnc2)Cc2onnc2[C@@H](/C=N/O)C1

conformer	shape	relative energy (kcal/mol)
1	C1-C2-N3-C4 8°; N3-C4-C5-C6 4°; C16-C17-C18-N19 -133°; C18-N19-O20-H34 -178°	0.00
2	C1-C2-N3-C4 59°; N3-C4-C5-C6 2°; C16-C17-C18-N19 -129°; C18-N19-O20-H34 -177°	0.90
3	C1-C2-N3-C4 -64°; N3-C4-C5-C6 -1°; C16-C17-C18-N19 -129°; C18-N19-O20-H34 -178°	1.27
4	C1-C2-N3-C4 53°; N3-C4-C5-C6 -177°; C16-C17-C18-N19 -130°; C18-N19-O20-H34 -177°	1.66
5	C1-C2-N3-C4 -63°; N3-C4-C5-C6 0°; C16-C17-C18-N19 128°; C18-N19-O20-H34 180°	1.78

### C[C@]1(/N=C\c2cccnc2)Cc2onnc2[C@H](/C=N/O)C1

conformer	shape	relative energy (kcal/mol)
1	C1-C2-N3-C4 -107°; N3-C4-C5-C6 -104°; C16-C17-C18-N19 127°; C18-N19-O20-H34 178°	0.00
2	C1-C2-N3-C4 -102°; N3-C4-C5-C6 -105°; C16-C17-C18-N19 129°; C18-N19-O20-H34 178°	0.00
3	C1-C2-N3-C4 -125°; N3-C4-C5-C6 -108°; C16-C17-C18-N19 128°; C18-N19-O20-H34 179°	0.03
4	C1-C2-N3-C4 -98°; N3-C4-C5-C6 -106°; C16-C17-C18-N19 -126°; C18-N19-O20-H34 -180°	0.05
5	C1-C2-N3-C4 49°; N3-C4-C5-C6 -106°; C16-C17-C18-N19 -130°; C18-N19-O20-H34 180°	1.23